Conformers (calculated, isolated molecules, atoms numbered as in the SMILES, hydrogens last, ±0.4 kJ/mol)

C#C[C@H]1C=CCOO1

conformer	shape	relative energy (kJ/mol)
1	differs in other angles	0.0
2	differs in other angles	0.0

14
C#C[C@H]1C=CCOO1 conformer 1, 0.0 kJ/mol
C -0.7427 2.3571 2.0672
C -0.7783 1.4075 1.3283
C -0.8215 0.2739 0.4069
C -0.0500 0.5555 -0.8574
C 0.7776 -0.3651 -1.3409
C 0.8660 -1.7092 -0.6895
O -0.2414 -1.9246 0.1678
O -0.2322 -0.8203 1.1096
H -0.7098 3.1880 2.7272
H -1.8637 0.0291 0.1809
H -0.1781 1.5234 -1.3203
H 1.3882 -0.1732 -2.2126
H 1.8025 -1.8338 -0.1397
H 0.7834 -2.5083 -1.4275

14
C#C[C@H]1C=CCOO1 conformer 2, 0.0 kJ/mol
C -0.1051 -3.0033 0.1796
C 0.3329 -1.8864 0.2860
C 0.8845 -0.5302 0.3839
C 0.7046 0.2538 -0.8887
C -0.1221 1.2939 -0.9114
C -0.9566 1.6137 0.2888
O -1.0118 0.5101 1.1733
O 0.3694 0.1936 1.4924
H -0.5019 -3.9845 0.0995
H 1.9490 -0.5960 0.6229
H 1.2788 -0.0513 -1.7517
H -0.2282 1.9115 -1.7926
H -1.9985 1.7710 0.0073
H -0.5950 2.5040 0.8108

C=C[C@H](CN)OC(=O)CC(=C)C

conformer	shape	relative energy (kJ/mol)
1	C1-C2-C3-C4 112°; C2-C3-C4-N5 -64°; C3-C4-N5-H19 -57°; C2-C3-O6-C7 -158°; C3-O6-C7-O8 6°	0.0
2	C1-C2-C3-C4 -128°; C2-C3-C4-N5 178°; C3-C4-N5-H19 67°; C2-C3-O6-C7 -84°; C3-O6-C7-O8 -1°	2.9
3	C1-C2-C3-C4 -108°; C2-C3-C4-N5 67°; C3-C4-N5-H19 -53°; C2-C3-O6-C7 -154°; C3-O6-C7-O8 0°	3.2
4	C1-C2-C3-C4 -114°; C2-C3-C4-N5 -173°; C3-C4-N5-H19 -174°; C2-C3-O6-C7 -144°; C3-O6-C7-O8 2°	4.0

O=S(=O)(Nc1nnn[nH]1)c1ncc(O)nc1Cl

conformer	shape	relative energy (kJ/mol)
1	O1-S2-N4-C5 -176°; S2-N4-C5-N6 -148°; O1-S2-C10-N11 -105°; C12-C13-O14-H21 180°; hydrogen bond N9-H···O3 2.20 Å	0.0
2	O1-S2-N4-C5 49°; S2-N4-C5-N6 145°; O1-S2-C10-N11 2°; C12-C13-O14-H21 -179°; hydrogen bond N9-H···O1 2.21 Å	1.6